Geometry (computed, isolated molecules, Å, at the energy minimum)

17
C5H8BrNO2
H -1.4135 -0.6339 0.7027
H 1.2593 -2.6161 2.5567
O -1.5708 1.2708 -1.1261
Br 0.0182 -3.2118 0.4574
H 0.7188 -0.2442 2.7749
H 1.4163 0.7865 -2.4117
C -0.4152 0.8849 -1.2452
C -0.5339 -0.0489 0.9832
N 0.2046 0.2240 -0.2378
H 1.1719 -0.0338 -0.3073
O -0.9279 1.1333 1.6256
C 0.6352 -2.0996 1.8462
H -1.5241 1.5710 1.0053
C 0.3274 -0.8115 1.9401
H -0.0947 0.5566 -3.3098
H 0.3468 2.1648 -2.7526
C 0.3816 1.1080 -2.5019
SMILES: CC(=O)N[C@H](O)/C=C\Br

22
C5H12N2O2S
H -2.0385 2.6160 -1.1129
O 0.1213 1.1643 -2.4712
H 1.8860 -0.9589 0.2964
C 0.9922 0.9488 0.0110
H -0.2297 -2.1043 -1.9378
H 1.6572 2.9812 2.0704
H -1.3141 -2.7861 -0.7201
N 1.4554 1.3957 1.1104
H -0.3260 -0.4950 1.8953
H -1.2887 2.4968 0.5079
C 1.0888 -0.5080 -0.3099
H 0.4277 -3.0997 -0.6151
H 1.3430 -0.6039 -1.3646
C -0.4226 -1.4118 1.3164
C -1.3903 2.0272 -0.4685
C -0.3308 -2.3486 -0.8829
O 1.2045 2.7703 1.2505
H -1.4258 -1.8097 1.4586
N -0.2086 -1.1359 -0.0931
H -1.7323 0.9979 -0.3929
S 0.2295 2.0049 -1.2569
H 0.3020 -2.1414 1.7090
SMILES: CN(C)C/C(=N/O)[S@](C)=O

22
C5H12N2O2S
H 0.0736 2.1959 1.4368
C -1.9914 0.3025 -1.6803
H -0.8115 0.5641 2.9260
H 0.7333 1.7113 -0.1305
C 0.6229 1.4164 0.9115
O 2.5105 0.1229 -1.4001
H -1.5086 1.1228 -2.2094
S -1.0781 -1.2091 -2.0241
H 0.6770 -0.4010 2.8939
C 0.4518 -0.6906 -1.2091
H -2.9966 0.1429 -2.0635
O -1.6571 -2.2644 -1.1598
C 0.5600 -0.8976 0.2706
H 1.6284 1.3364 1.3499
N -0.1159 0.1677 1.0018
H 3.0659 0.3670 -2.1447
H 0.0473 -1.8351 0.4901
H 1.6184 -0.9918 0.5468
C -0.2856 -0.2242 2.3905
N 1.3257 -0.2658 -2.0331
H -0.8787 -1.1351 2.4416
H -1.9914 0.4647 -0.6050
SMILES: CN(C)C/C(=N\O)[S@](C)=O